Calculated reaction thermochemistry (isolated molecules, 298.15 K, ±3 kJ/mol):

reaction: type, reaction enthalpy (kJ/mol), ΔG (kJ/mol)
- CC(=O)OCC=NCO + ClCl = CC(=O)OCC=NC(O)Cl + Cl: chlorination of a saturated carbon, -139, -136
- CC(=O)OCC=NCO + [H][H] = CC(=O)OCCNCO: hydrogenation of the C=N bond, -100, -61